Proton affinities (calculated, gas phase, 298.15 K, ±0.5 kcal/mol)

OCC1C=CNC=C1

{"ion_formed": "OCC1C=C[NH2+]C=C1", "atom": "N", "proton_affinity_kcal_per_mol": 213.5}
{"ion_formed": "[OH2+]CC1C=CNC=C1", "atom": "O", "proton_affinity_kcal_per_mol": 201.7}

CCC(=O)NCOC(C)=O

{"ion_formed": "CCC(=[OH+])NCOC(C)=O", "atom": "O", "proton_affinity_kcal_per_mol": 217.3}

CON1CCC(C(C)C)CC1=O

{"ion_formed": "CON1CCC(C(C)C)CC1=[OH+]", "atom": "O", "proton_affinity_kcal_per_mol": 222.8}

CN(C)CS(=O)(=O)NCC#N

{"ion_formed": "C[NH+](C)CS(=O)(=O)NCC#N", "atom": "N", "proton_affinity_kcal_per_mol": 220.3}
{"ion_formed": "CN(C)CS(=O)(=O)NCC#[NH+]", "atom": "N", "proton_affinity_kcal_per_mol": 189.9}

CCCOCO

{"ion_formed": "CCC[OH+]CO", "atom": "O", "proton_affinity_kcal_per_mol": 194.0}

COOC(=O)CC(C)=O

{"ion_formed": "COOC(=[OH+])CC(C)=O", "atom": "O", "proton_affinity_kcal_per_mol": 205.5}
{"ion_formed": "COOC(=O)CC(C)=[OH+]", "atom": "O", "proton_affinity_kcal_per_mol": 205.2}

COC1CC(C(C)=O)CO1

{"ion_formed": "C[OH+]C1CC(C(C)=O)CO1", "atom": "O", "proton_affinity_kcal_per_mol": 215.9}
{"ion_formed": "COC1CC(C(C)=O)C[OH+]1", "atom": "O", "proton_affinity_kcal_per_mol": 207.2}

O=C(O)COC(=O)C(O)c1ccccc1

{"ion_formed": "O=C(O)COC(=[OH+])C(O)c1ccccc1", "atom": "O", "proton_affinity_kcal_per_mol": 203.6}
{"ion_formed": "O=C(O)COC(=O)C([OH2+])c1ccccc1", "atom": "O", "proton_affinity_kcal_per_mol": 199.7}
{"ion_formed": "O=C(OCC(O)=[OH+])C(O)c1ccccc1", "atom": "O", "proton_affinity_kcal_per_mol": 199.1}
{"ion_formed": "O=C(O)C[OH+]C(=O)C(O)c1ccccc1", "atom": "O", "proton_affinity_kcal_per_mol": 187.0}